Computed conformers (isolated molecules, atoms numbered as in the SMILES, hydrogens last, ±0.1 kcal/mol):

**COc1c(O)ccc(CCO)c1C(/C=N/O)=N\O**

conformer  shape                                                                                                                           relative energy (kcal/mol)
1          C1-O2-C3-C4 91°; C3-C4-O5-H22 10°; C7-C8-C9-C10 -72°; C8-C9-C10-O11 -71°; C9-C10-O11-H29 44°; hydrogen bond O11-H···O18 2.07 Å  0.00
2          C1-O2-C3-C4 -92°; C3-C4-O5-H22 -10°; C7-C8-C9-C10 91°; C8-C9-C10-O11 -60°; C9-C10-O11-H29 62°                                   0.56
3          C1-O2-C3-C4 97°; C3-C4-O5-H22 8°; C7-C8-C9-C10 89°; C8-C9-C10-O11 -179°; C9-C10-O11-H29 -66°                                    1.30
4          C1-O2-C3-C4 96°; C3-C4-O5-H22 8°; C7-C8-C9-C10 89°; C8-C9-C10-O11 -68°; C9-C10-O11-H29 168°                                     1.63
5          C1-O2-C3-C4 97°; C3-C4-O5-H22 8°; C7-C8-C9-C10 5°; C8-C9-C10-O11 179°; C9-C10-O11-H29 -179°                                     2.95

**COc1c(O)ccc(CCO)c1C(/C=N\O)=N/O**

conformer  shape                                                                                           relative energy (kcal/mol)
1          C1-O2-C3-C4 97°; C3-C4-O5-H22 7°; C7-C8-C9-C10 -86°; C8-C9-C10-O11 179°; C9-C10-O11-H29 64°     0.00
2          C1-O2-C3-C4 88°; C3-C4-O5-H22 11°; C7-C8-C9-C10 75°; C8-C9-C10-O11 -179°; C9-C10-O11-H29 -72°   0.46
3          C1-O2-C3-C4 93°; C3-C4-O5-H22 9°; C7-C8-C9-C10 -122°; C8-C9-C10-O11 37°; C9-C10-O11-H29 -80°    1.08
4          C1-O2-C3-C4 -108°; C3-C4-O5-H22 -5°; C7-C8-C9-C10 -9°; C8-C9-C10-O11 -61°; C9-C10-O11-H29 -52°  1.85